Bond lengths and angles (calculated, isolated molecules, atoms numbered as in the SMILES, hydrogens last)

CSCOCCc1cc(/C=N/O)ccc1C:

bond,length (Å)
C1-S2,1.803
S2-C3,1.809
C3-O4,1.401
O4-C5,1.419
C5-C6,1.511
C6-C7,1.511
C7:C8,1.392
C8:C9,1.395
C9-C10,1.462
C10=N11,1.277
N11-O12,1.402
C9:C13,1.395
C13:C14,1.385
C14:C15,1.397
C15-C16,1.502
C15:C7,1.402
C1-H17,1.088
C1-H18,1.088
C1-H19,1.087
C3-H20,1.088
C3-H21,1.094
C5-H22,1.095
C5-H23,1.094
C6-H24,1.094
C6-H25,1.092
C8-H26,1.082
C10-H27,1.088
O12-H28,0.959
C13-H29,1.080
C14-H30,1.082
C16-H31,1.088
C16-H32,1.091
C16-H33,1.091

angle,value (degrees)
C1-S2-C3,97.9
S2-C3-O4,114.3
C3-O4-C5,113.1
O4-C5-C6,108.3
C5-C6-C7,115.6
C6-C7-C8,121.6
C6-C7-C15,119.5
C8-C7-C15,118.9
C7-C8-C9,121.8
C8-C9-C10,118.1
C8-C9-C13,119.2
C10-C9-C13,122.7
C9-C10-N11,121.4
C10-N11-O12,110.2

CSCOCCc1cc(/C=N\O)ccc1C:

bond,length (Å)
C1-S2,1.802
S2-C3,1.806
C3-O4,1.407
O4-C5,1.423
C5-C6,1.525
C6-C7,1.507
C7:C8,1.394
C8:C9,1.400
C9-C10,1.465
C10=N11,1.282
N11-O12,1.399
C9:C13,1.399
C13:C14,1.385
C14:C15,1.395
C15-C16,1.503
C15:C7,1.403
C1-H17,1.087
C1-H18,1.087
C1-H19,1.088
C3-H20,1.092
C3-H21,1.088
C5-H22,1.092
C5-H23,1.090
C6-H24,1.089
C6-H25,1.092
C8-H26,1.078
C10-H27,1.084
O12-H28,0.960
C13-H29,1.082
C14-H30,1.082
C16-H31,1.088
C16-H32,1.091
C16-H33,1.089

angle,value (degrees)
C1-S2-C3,98.2
S2-C3-O4,114.3
C3-O4-C5,114.5
O4-C5-C6,111.2
C5-C6-C7,112.2
C6-C7-C8,118.2
C6-C7-C15,121.7
C8-C7-C15,120.1
C7-C8-C9,121.5
C8-C9-C10,126.0
C8-C9-C13,117.9
C10-C9-C13,116.1
C9-C10-N11,133.1
C10-N11-O12,113.4

C1C[C@@H]2[C@@H](CN1)C[C@@H]1COS[C@H]12:

bond,length (Å)
C1-C2,1.528
C2-C3,1.515
C3-C4,1.542
C4-C5,1.515
C5-N6,1.462
C4-C7,1.551
C7-C8,1.536
C8-C9,1.505
C9-O10,1.444
O10-S11,1.706
S11-C12,1.786
N6-C1,1.462
C12-C8,1.530
C12-C3,1.515
C1-H13,1.089
C1-H14,1.101
C2-H15,1.091
C2-H16,1.092
C3-H17,1.097
C4-H18,1.094
C5-H19,1.090
C5-H20,1.102
N6-H21,1.010
C7-H22,1.090
C7-H23,1.090
C8-H24,1.093
C9-H25,1.088
C9-H26,1.093
C12-H27,1.095

angle,value (degrees)
C2-C1-N6,110.7
C1-C2-C3,107.4
C2-C3-C4,109.6
C2-C3-C12,122.7
C4-C3-C12,99.0
C3-C4-C5,109.5
C3-C4-C7,105.8
C5-C4-C7,119.7
C4-C5-N6,107.0
C5-N6-C1,113.4
C4-C7-C8,103.1
C7-C8-C9,126.0
C7-C8-C12,103.9
C9-C8-C12,103.9